# Bond dissociation enthalpies, calculated (isolated molecules, 298.15 K, from a machine-learned potential, ±0.5 kcal/mol)

## O=Cc1ccc(C=O)cc1

| bond | radicals formed | bond dissociation enthalpy (kcal/mol) |
| --- | --- | --- |
| C-C | [CH]=O (formyl radical) + O=Cc1cc[c]cc1 | 98.1 |
| C-H | O=[C]c1ccc(C=O)cc1 + [H] (hydrogen atom) | 91.3 |
| C-H | O=Cc1[c]cc(C=O)cc1 + [H] (hydrogen atom) | 113.5 |

## C=CC(NC=COc1ccccc1)[N+](=O)[O-]

| bond | radicals formed | bond dissociation enthalpy (kcal/mol) |
| --- | --- | --- |
| C-C | [CH]=C (vinyl radical) + O=[N+]([O-])[CH]NC=COc1ccccc1 | 85.5 |
| C-N | C=C[CH][N+](=O)[O-] + [NH]C=COc1ccccc1 | 55.0 |
| C-N | C=CC([NH])[N+](=O)[O-] + [CH]=COc1ccccc1 | 103.4 |
| C-O | [CH]=CNC(C=C)[N+](=O)[O-] + [O]c1ccccc1 (phenoxy radical) | 78.7 |
| C-O | C=CC(NC=C[O])[N+](=O)[O-] + [c]1ccccc1 (phenyl radical) | 67.0 |
| C-H | [CH]=CC(NC=COc1ccccc1)[N+](=O)[O-] + [H] (hydrogen atom) | 111.4 |
| C-H | C=[C]C(NC=COc1ccccc1)[N+](=O)[O-] + [H] (hydrogen atom) | 110.0 |
| C-H | C=C[C](NC=COc1ccccc1)[N+](=O)[O-] + [H] (hydrogen atom) | 75.5 |
| N-H | C=CC([N]C=COc1ccccc1)[N+](=O)[O-] + [H] (hydrogen atom) | 85.0 |
| C-H | C=CC(N[C]=COc1ccccc1)[N+](=O)[O-] + [H] (hydrogen atom) | 108.5 |
| C-H | C=CC(NC=[C]Oc1ccccc1)[N+](=O)[O-] + [H] (hydrogen atom) | 109.4 |
| C-H | C=CC(NC=COc1[c]cccc1)[N+](=O)[O-] + [H] (hydrogen atom) | 113.2 |
| C-H | C=CC(NC=COc1c[c]ccc1)[N+](=O)[O-] + [H] (hydrogen atom) | 112.6 |
| C-H | C=CC(NC=COc1cc[c]cc1)[N+](=O)[O-] + [H] (hydrogen atom) | 113.7 |
| C-N | C=C[CH]NC=COc1ccccc1 + O=[N+][O-] | 40.1 |

## CC(C)(C)CCc1cccc(F)c1

| bond | radicals formed | bond dissociation enthalpy (kcal/mol) |
| --- | --- | --- |
| C-C | [CH3] (methyl radical) + C[C](C)CCc1cccc(F)c1 | 86.3 |
| C-C | C[C](C)C (tert-butyl radical) + [CH2]Cc1cccc(F)c1 | 86.6 |
| C-C | [CH2]C(C)(C)C + [CH2]c1cccc(F)c1 | 77.3 |
| C-C | [CH2]CC(C)(C)C + Fc1c[c]ccc1 | 102.7 |
| C-F | CC(C)(C)CCc1c[c]ccc1 + [F] (fluorine atom) | 126.6 |
| C-H | [CH2]C(C)(C)CCc1cccc(F)c1 + [H] (hydrogen atom) | 102.0 |
| C-H | CC(C)(C)[CH]Cc1cccc(F)c1 + [H] (hydrogen atom) | 99.7 |
| C-H | CC(C)(C)C[CH]c1cccc(F)c1 + [H] (hydrogen atom) | 86.8 |
| C-H | CC(C)(C)CCc1[c]ccc(F)c1 + [H] (hydrogen atom) | 113.5 |
| C-H | CC(C)(C)CCc1c[c]cc(F)c1 + [H] (hydrogen atom) | 112.8 |
| C-H | CC(C)(C)CCc1cc[c]c(F)c1 + [H] (hydrogen atom) | 115.4 |
| C-H | CC(C)(C)CCc1[c]c(F)ccc1 + [H] (hydrogen atom) | 115.0 |

## COCC(C)(C)C=O

| bond | radicals formed | bond dissociation enthalpy (kcal/mol) |
| --- | --- | --- |
| C-O | [CH3] (methyl radical) + CC(C)(C=O)C[O] | 83.6 |
| C-O | C[O] (methoxy radical) + [CH2]C(C)(C)C=O | 85.6 |
| C-C | [CH2]OC + C[C](C)C=O | 72.9 |
| C-C | COC[C](C)C=O + [CH3] (methyl radical) | 78.2 |
| C-C | COC[C](C)C + [CH]=O (formyl radical) | 81.8 |
| C-H | [CH2]OCC(C)(C)C=O + [H] (hydrogen atom) | 96.4 |
| C-H | CO[CH]C(C)(C)C=O + [H] (hydrogen atom) | 94.4 |
| C-H | [CH2]C(C)(C=O)COC + [H] (hydrogen atom) | 102.1 |
| C-H | COCC(C)(C)[C]=O + [H] (hydrogen atom) | 89.1 |

## CS(=O)(=O)C1CCC1C(=O)O

| bond | radicals formed | bond dissociation enthalpy (kcal/mol) |
| --- | --- | --- |
| C-S | [CH3] (methyl radical) + O=C(O)C1CCC1[S](=O)=O | 73.2 |
| C-S | C[S](=O)=O + O=C(O)C1[CH]CC1 | 75.0 |
| C-C | CS(=O)(=O)C1[CH]CC1 + O=[C]O | 93.5 |
| C-O | CS(=O)(=O)C1CCC1[C]=O + [OH] (hydroxyl radical) | 109.8 |
| C-H | [CH2]S(=O)(=O)C1CCC1C(=O)O + [H] (hydrogen atom) | 104.1 |
| C-H | CS(=O)(=O)[C]1CCC1C(=O)O + [H] (hydrogen atom) | 100.8 |
| C-H | CS(=O)(=O)C1[CH]CC1C(=O)O + [H] (hydrogen atom) | 101.3 |
| C-H | CS(=O)(=O)C1C[CH]C1C(=O)O + [H] (hydrogen atom) | 101.5 |
| C-H | CS(=O)(=O)C1CC[C]1C(=O)O + [H] (hydrogen atom) | 93.1 |
| O-H | CS(=O)(=O)C1CCC1C([O])=O + [H] (hydrogen atom) | 110.9 |

## C=CC1COC(N)C1

| bond | radicals formed | bond dissociation enthalpy (kcal/mol) |
| --- | --- | --- |
| C-C | [CH]=C (vinyl radical) + NC1C[CH]CO1 | 98.8 |
| C-N | C=CC1C[CH]OC1 + [NH2] (amino radical) | 87.7 |
| C-H | [CH]=CC1COC(N)C1 + [H] (hydrogen atom) | 111.8 |
| C-H | C=[C]C1COC(N)C1 + [H] (hydrogen atom) | 108.4 |
| C-H | C=C[C]1COC(N)C1 + [H] (hydrogen atom) | 82.9 |
| C-H | C=CC1[CH]OC(N)C1 + [H] (hydrogen atom) | 93.2 |
| C-H | C=CC1CO[C](N)C1 + [H] (hydrogen atom) | 93.7 |
| N-H | C=CC1COC([NH])C1 + [H] (hydrogen atom) | 102.3 |
| C-H | C=CC1[CH]C(N)OC1 + [H] (hydrogen atom) | 99.3 |

## O=S(=O)(c1cnc[nH]1)C1CCCCCC1

| bond | radicals formed | bond dissociation enthalpy (kcal/mol) |
| --- | --- | --- |
| C-S | O=[S](=O)C1CCCCCC1 + [c]1cnc[nH]1 | 89.1 |
| C-S | O=[S](=O)c1cnc[nH]1 + [CH]1CCCCCC1 | 72.0 |
| C-H | O=S(=O)(c1[c]nc[nH]1)C1CCCCCC1 + [H] (hydrogen atom) | 118.2 |
| C-H | O=S(=O)(c1cn[c][nH]1)C1CCCCCC1 + [H] (hydrogen atom) | 117.5 |
| N-H | O=S(=O)(C1=CN=C[N]1)C1CCCCCC1 + [H] (hydrogen atom) | 100.4 |
| C-H | O=S(=O)([C]1CCCCCC1)c1cnc[nH]1 + [H] (hydrogen atom) | 93.9 |
| C-H | O=S(=O)(c1cnc[nH]1)C1[CH]CCCCC1 + [H] (hydrogen atom) | 94.6 |
| C-H | O=S(=O)(c1cnc[nH]1)C1C[CH]CCCC1 + [H] (hydrogen atom) | 96.7 |
| C-H | O=S(=O)(c1cnc[nH]1)C1CC[CH]CCC1 + [H] (hydrogen atom) | 96.8 |

## OB(O)CC(O)O

| bond | radicals formed | bond dissociation enthalpy (kcal/mol) |
| --- | --- | --- |
| B-O | [OH] (hydroxyl radical) + O[B]CC(O)O | 152.0 |
| C-B | O[B]O + [CH2]C(O)O | 108.1 |
| C-C | [CH2]B(O)O + O[CH]O | 90.2 |
| C-O | O[CH]CB(O)O + [OH] (hydroxyl radical) | 100.6 |
| O-H | [O]B(O)CC(O)O + [H] (hydrogen atom) | 115.6 |
| C-H | OB(O)[CH]C(O)O + [H] (hydrogen atom) | 97.2 |
| C-H | OB(O)C[C](O)O + [H] (hydrogen atom) | 95.9 |
| O-H | [O]C(O)CB(O)O + [H] (hydrogen atom) | 106.2 |